Calculated bond dissociation enthalpy by substituent (gas phase, 298.15 K, machine-learned potential, ±1.8 kJ/mol)

substituent: molecule; product; bond dissociation enthalpy (kJ/mol)
vinyl: C=CCC(C)(C)C=C; [CH2]C=C + C=C[C](C)C; 244
nitro: C=CCC(C)(C)[N+](=O)[O-]; [CH2]C=C + C[C](C)[N+](=O)[O-]; 290
ethyl: C=CCC(C)(C)CC; [CH2]C=C + CC[C](C)C; 300
hydroxy: C=CCC(C)(C)O; [CH2]C=C + C[C](C)O; 301
aminomethyl: C=CCC(C)(C)CN; [CH2]C=C + C[C](C)CN; 305